Isomers, calculated (isolated molecules, 298.15 K):

**C19H28N4O (±0.04 eV)**

| isomer | enthalpy above the lowest of these (eV) |
| --- | --- |
| c1nnc2c(n1)[C@@H]1[C@@H](CCC[C@H]1O[C@H]1CC[C@H]3CCCC[C@@H]3C1)N2 | 0.023 |
| O=C(c1cccnc1)[C@@H]1CN[C@@H]2CCC[C@H](CC3CNCNC3)[C@H]21 | 0.000 |
| CCO[C@@H]1CCCC[C@@H](CCc2nncc3cc(NC)ccc23)N1 | 0.500 |
| CO[C@@H]1CCc2nnc(/C=C/N3CCCC[C@@H]4CCCC[C@H]43)nc21 | 1.085 |
| Cc1cccc(CO)c1C(C)(C)c1cnc(N(C)C)nc1N(C)C | 0.272 |

**C11H23NOSSi (±0.03 eV)**

| isomer | enthalpy above the lowest of these (eV) |
| --- | --- |
| C[Si](C)(C)ON[C@@H]1C[C@H]2CCC[C@@H]2CS1 | 0.000 |
| COC[Si](C)(C)[C@@]12CCCS[C@@H]1CCN2 | 0.904 |
| CS[C@@H]1CNC[C@@H]2[C@H]1OC[C@H]2[Si](C)(C)C | 0.361 |

**C7H5N7O2 (±0.03 eV)**

| isomer | enthalpy above the lowest of these (eV) |
| --- | --- |
| CC(=O)c1cncc(/N=N/c2nnno2)n1 | 2.534 |
| O=C(Nc1nncc(O)n1)c1cnncn1 | 0.000 |
| NC(=O)c1nnc2nnncc2c1/C=N/O | 2.460 |
| O/N=C/C(=N/O)c1nncc2nncnc12 | 4.043 |

**C11H14BrN9OS (±0.014 eV)**

| isomer | enthalpy above the lowest of these (eV) |
| --- | --- |
| O=C(Nc1cnncn1)N1C[C@@H](Br)CC[C@H](Nc2nnns2)C1 | 0.000 |
| O=C(Nc1cnncn1)N1C[C@@H](Br)CC[C@@H](Nc2nnns2)C1 | 0.061 |

**C6H11NO3 (±0.009 eV)**

| isomer | enthalpy above the lowest of these (eV) |
| --- | --- |
| O=[N+]([O-])[C@@H]1CCC[C@@H]1CO | 0.000 |
| O=[N+]([O-])[C@@H]1CCC[C@H]1CO | 0.030 |

**C11H14S (±0.01 eV)**

| isomer | enthalpy above the lowest of these (eV) |
| --- | --- |
| C=C(/C=C\C(C)C)c1cccs1 | 0.077 |
| C=C(/C=C/C(C)C)c1cccs1 | 0.000 |